## Computed enthalpies of homolysis (isolated molecules, 298.15 K, some bonds left out, ±1.9 kJ/mol)

### CCCOCOC(C)=O

| bond | radicals formed | enthalpy of homolysis (kJ/mol) |
| --- | --- | --- |
| C-O | [CH2]CC + CC(=O)OC[O] | 354 |
| C-C | ethyl radical ([CH2]C) + [CH2]OCOC(C)=O | 365 |
| C-O | CCC[O] + [CH2]OC(C)=O | 370 |
| C-O | [CH2]OCCC + CC([O])=O | 371 |
| C-C | methyl radical ([CH3]) + [CH2]COCOC(C)=O | 378 |
| C-C | CCCOCO[C]=O + methyl radical ([CH3]) | 387 |
| C-H | CC[CH]OCOC(C)=O + hydrogen atom ([H]) | 402 |
| C-O | CCCOC[O] + acetyl radical (C[C]=O) | 403 |
| C-H | CCCO[CH]OC(C)=O + hydrogen atom ([H]) | 409 |
| C-H | [CH2]C(=O)OCOCCC + hydrogen atom ([H]) | 412 |
| C-H | C[CH]COCOC(C)=O + hydrogen atom ([H]) | 416 |
| C-H | [CH2]CCOCOC(C)=O + hydrogen atom ([H]) | 426 |

### CCCOCS

| bond | radicals formed | enthalpy of homolysis (kJ/mol) |
| --- | --- | --- |
| C-S | [CH2]OCCC + sulfanyl radical ([SH]) | 302 |
| C-O | CCC[O] + [CH2]S | 336 |
| C-O | [CH2]CC + [O]CS | 360 |
| S-H | CCCOC[S] + hydrogen atom ([H]) | 364 |
| C-C | ethyl radical ([CH2]C) + [CH2]OCS | 365 |
| C-C | methyl radical ([CH3]) + [CH2]COCS | 378 |
| C-H | CCCO[CH]S + hydrogen atom ([H]) | 392 |
| C-H | CC[CH]OCS + hydrogen atom ([H]) | 401 |
| C-H | C[CH]COCS + hydrogen atom ([H]) | 417 |
| C-H | [CH2]CCOCS + hydrogen atom ([H]) | 425 |

### CCCOCS(C)(=O)=O

| bond | radicals formed | enthalpy of homolysis (kJ/mol) |
| --- | --- | --- |
| C-S | [CH2]OCCC + C[S](=O)=O | 281 |
| C-S | CCCOC[S](=O)=O + methyl radical ([CH3]) | 297 |
| C-O | CCC[O] + [CH2]S(C)(=O)=O | 364 |
| C-C | ethyl radical ([CH2]C) + [CH2]OCS(C)(=O)=O | 370 |
| C-O | [CH2]CC + CS(=O)(=O)C[O] | 372 |
| C-C | methyl radical ([CH3]) + [CH2]COCS(C)(=O)=O | 378 |
| C-H | CCCO[CH]S(C)(=O)=O + hydrogen atom ([H]) | 400 |
| C-H | CC[CH]OCS(C)(=O)=O + hydrogen atom ([H]) | 404 |
| C-H | [CH2]CCOCS(C)(=O)=O + hydrogen atom ([H]) | 425 |
| C-H | [CH2]S(=O)(=O)COCCC + hydrogen atom ([H]) | 438 |

### CCCOCSC

| bond | radicals formed | enthalpy of homolysis (kJ/mol) |
| --- | --- | --- |
| C-S | [CH2]OCCC + C[S] | 298 |
| C-S | CCCOC[S] + methyl radical ([CH3]) | 311 |
| C-O | CCC[O] + [CH2]SC | 333 |
| C-O | [CH2]CC + CSC[O] | 358 |
| C-C | ethyl radical ([CH2]C) + [CH2]OCSC | 365 |
| C-C | methyl radical ([CH3]) + [CH2]COCSC | 380 |
| C-H | CCCO[CH]SC + hydrogen atom ([H]) | 391 |
| C-H | [CH2]SCOCCC + hydrogen atom ([H]) | 396 |
| C-H | CC[CH]OCSC + hydrogen atom ([H]) | 402 |
| C-H | C[CH]COCSC + hydrogen atom ([H]) | 419 |
| C-H | [CH2]CCOCSC + hydrogen atom ([H]) | 426 |